Geometry (calculated, gas phase, Å, at the energy minimum)

24
C9H11F3O
O -1.734 0.024 -1.376
H -0.374 0.869 2.140
F -0.682 -0.726 -3.193
H 0.711 -2.923 1.502
C 1.467 -2.153 1.541
C -1.603 2.141 0.809
H -0.210 -1.841 -0.696
H 3.367 -1.672 0.495
H 1.611 -0.003 1.030
C -0.460 1.545 0.031
C -0.341 1.750 1.518
C 2.342 -1.971 0.341
F -0.905 1.390 -2.932
H 1.894 -1.980 2.516
C -0.624 0.180 -0.508
C -1.485 0.211 -2.679
H 2.176 -2.618 -0.507
F -2.635 0.166 -3.329
H -2.471 1.516 0.954
H 0.317 2.533 1.863
C 1.270 -0.951 0.645
H -1.809 3.190 0.665
H 0.087 2.235 -0.599
C 0.090 -0.910 -0.228

Structure: FC(F)(F)O/C(=C/C1CC1)C1CC1

24
C9H11F3O
C 0.416 0.727 -0.182
H 1.433 2.558 -2.923
O -1.487 -0.433 -0.882
H 1.653 2.949 -1.158
C 2.425 0.955 -1.748
F -2.205 -2.034 -2.133
H -0.066 -2.009 1.883
H 0.975 1.201 0.614
H -0.769 0.479 3.598
C -0.682 0.059 0.167
C 1.595 2.189 -1.922
F -2.650 -2.144 -0.036
H 2.831 0.482 -2.628
C -1.736 -1.752 -0.927
H -2.247 0.152 1.644
C -0.329 0.019 2.727
C 0.929 0.886 -1.549
F -0.643 -2.488 -0.717
H 0.710 0.257 2.564
H -1.547 -1.835 2.935
C -1.214 -0.146 1.527
H 0.360 0.397 -2.325
H 3.041 0.883 -0.864
C -0.793 -1.351 2.335

Structure: FC(F)(F)O/C(=C\C1CC1)C1CC1